Calculated bond dissociation enthalpy by substituent (gas phase, 298.15 K, ±0.4 kcal/mol):

| substituent | molecule | product | bond dissociation enthalpy (kcal/mol) |
| --- | --- | --- | --- |
| isopropyl | CC(C)CC(F)C(F)F | CC(C)C[C](F)C(F)F + [H] | 98.9 |
| H | CC(F)C(F)F | C[C](F)C(F)F + [H] | 99.3 |
| methoxycarbonyl | COC(=O)CC(F)C(F)F | COC(=O)C[C](F)C(F)F + [H] | 100.3 |
| carboxy | O=C(O)CC(F)C(F)F | O=C(O)C[C](F)C(F)F + [H] | 100.4 |
| fluoro | FCC(F)C(F)F | FC[C](F)C(F)F + [H] | 100.6 |
| cyano | N#CCC(F)C(F)F | N#CC[C](F)C(F)F + [H] | 101.3 |

| substituent | molecule | product | bond dissociation enthalpy (kcal/mol) |
| --- | --- | --- | --- |
| mercapto | NC(S)CC(=O)O | NC(S)[CH]C(=O)O + [H] | 95.4 |
| fluoromethyl | NC(CF)CC(=O)O | NC([CH]C(=O)O)CF + [H] | 95.5 |
| H | NCCC(=O)O | NC[CH]C(=O)O + [H] | 95.5 |
| carboxymethyl | NC(CC(=O)O)CC(=O)O | NC([CH]C(=O)O)CC(=O)O + [H] | 95.9 |
| aminomethyl | NCC(N)CC(=O)O | NCC(N)[CH]C(=O)O + [H] | 96.1 |
| propargyl | C#CCC(N)CC(=O)O | C#CCC(N)[CH]C(=O)O + [H] | 96.4 |
| 2-oxopropyl | CC(=O)CC(N)CC(=O)O | CC(=O)CC(N)[CH]C(=O)O + [H] | 96.6 |
| hydroxy | NC(O)CC(=O)O | NC(O)[CH]C(=O)O + [H] | 97.1 |

| substituent | molecule | product | bond dissociation enthalpy (kcal/mol) |
| --- | --- | --- | --- |
| hydroxy | OCOCS | [O]CO + [CH2]S | 79.3 |
| carbamoyl | NC(=O)COCS | NC(=O)C[O] + [CH2]S | 79.6 |
| dimethylamino | CN(C)COCS | CN(C)C[O] + [CH2]S | 79.7 |
| H | COCS | C[O] + [CH2]S | 80.3 |
| bromo | SCOCBr | [CH2]S + [O]CBr | 80.6 |
| mercapto | SCOCS | [CH2]S + [O]CS | 80.7 |
| trifluoromethyl | FC(F)(F)COCS | [O]CC(F)(F)F + [CH2]S | 81.0 |
| methylsulfonyl | CS(=O)(=O)COCS | CS(=O)(=O)C[O] + [CH2]S | 83.1 |